Effects of one substituent (computed, gas phase, 298.15 K, ±2 kJ/mol)

Bond dissociation enthalpy

| substituent | molecule | product | bond dissociation enthalpy (kJ/mol) |
| --- | --- | --- | --- |
| aminomethyl | CC(=O)CC(=O)N(C)CCN | [CH2]N(CCN)C(=O)CC(C)=O + [H] | 393.5 |
| acetoxy | CC(=O)CC(=O)N(C)COC(C)=O | [CH2]N(COC(C)=O)C(=O)CC(C)=O + [H] | 396.1 |
| vinyl | C=CCN(C)C(=O)CC(C)=O | [CH2]N(CC=C)C(=O)CC(C)=O + [H] | 393.5 |
| tert-butyl | CC(=O)CC(=O)N(C)CC(C)(C)C | [CH2]N(CC(C)(C)C)C(=O)CC(C)=O + [H] | 388.9 |
| methoxycarbonyl | COC(=O)CN(C)C(=O)CC(C)=O | [CH2]N(CC(=O)OC)C(=O)CC(C)=O + [H] | 392.5 |

| substituent | molecule | product | bond dissociation enthalpy (kJ/mol) |
| --- | --- | --- | --- |
| chloromethyl | FCC#CCCl | [CH2]F + [C]#CCCl | 516.4 |
| silyl | FCC#C[SiH3] | [CH2]F + [C]#C[SiH3] | 508.8 |
| methoxymethyl | COCC#CCF | [C]#CCOC + [CH2]F | 514.9 |
| fluoromethyl | FCC#CCF | [CH2]F + [C]#CCF | 515.0 |
| allyl | C=CCC#CCF | [C]#CCC=C + [CH2]F | 514.6 |

Proton affinity

| substituent | molecule | product | proton affinity (kJ/mol) |
| --- | --- | --- | --- |
| dimethylamino | CN(C)c1nccc(C(=O)O)n1 | CN(C)c1nccc(C(=O)O)[nH+]1 | 939.0 |
| aminomethyl | NCc1nccc(C(=O)O)n1 | NCc1nccc(C(=O)O)[nH+]1 | 931.0 |
| nitro | O=C(O)c1ccnc([N+](=O)[O-])n1 | O=C(O)c1ccnc([N+](=O)[O-])[nH+]1 | 829.9 |
| methylsulfonyl | CS(=O)(=O)c1nccc(C(=O)O)n1 | CS(=O)(=O)c1nccc(C(=O)O)[nH+]1 | 865.0 |
| formyl | O=Cc1nccc(C(=O)O)n1 | O=Cc1nccc(C(=O)O)[nH+]1 | 873.4 |